Computed enthalpies of isomers of C5H9F3O2 (gas phase, 298.15 K, ±1.9 kJ/mol)

isomer,ΔH relative to the lowest isomer listed (kJ/mol)
OCC(CO)CC(F)(F)F,0
CO[C@@H](CO)CC(F)(F)F,39